## Computed bonds broken and formed (gas phase, 298.15 K, bond dissociation enthalpies in kJ/mol, ±2 kJ/mol)

N#Cc1ccncc1F + C (methane) -> Cc1ccncc1F + C#N (hydrogen cyanide); broken C-C in N#Cc1ccncc1F 548.7, C-H in C (methane) 438.0; formed C-C in Cc1ccncc1F 445.8, C-H in C#N (hydrogen cyanide) 528.3; ΔH 986.7 - 974.1 = 12.6 kJ/mol

N#Cc1ccncc1[N+](=O)[O-] + S (hydrogen sulfide) -> N#Cc1ccncc1S + O=[NH+][O-]; broken C-N in N#Cc1ccncc1[N+](=O)[O-] 280.4, S-H in S (hydrogen sulfide) 380.5; formed C-S in N#Cc1ccncc1S 377.1, N-H in O=[NH+][O-] 294.5; ΔH 660.9 - 671.6 = -10.7 kJ/mol